Vibrations, calculated (isolated molecules, harmonic)

O=CN1CCC(c2ccccc2)CC1, C12H15NO

Frequencies (harmonic, cm-1): 29, 36, 95, 104, 182, 238, 258, 281, 310, 339, 374, 411, 462, 472, 523, 539, 628, 638, 668, 712, 771, 808, 821, 834, 858, 901, 924, 962, 987, 996, 1006, 1011, 1019, 1025, 1040, 1052, 1092, 1127, 1128, 1173, 1191, 1200, 1203, 1230, 1241, 1293, 1300, 1317, 1331, 1346, 1362, 1376, 1381, 1404, 1408, 1427, 1480, 1484, 1488, 1491, 1496, 1504, 1534, 1632, 1653, 1747, 2976, 3003, 3009, 3015, 3037, 3042, 3088, 3093, 3096, 3135, 3168, 3172, 3186, 3195, 3208
Zero-point energy: 156.9 kcal/mol
Entropy at 298.15 K (vibrations below 60 cm^-1 counted as 60): 452.1 J/(mol K)
Rotational constants (GHz): 1.996, 0.319, 0.310

C[C@@H]1C[C@@H]2NCN[C@@]2(C[C@@H]2CCCCN2CCCn2cncn2)C1, C18H32N6

Frequencies (harmonic, cm-1): 21, 33, 50, 61, 71, 78, 89, 107, 115, 141, 160, 184, 198, 218, 238, 255, 281, 292, 310, 334, 359, 368, 382, 403, 416, 426, 442, 454, 486, 506, 518, 540, 581, 597, 624, 658, 675, 680, 695, 770, 795, 800, 838, 842, 846, 859, 872, 880, 898, 900, 905, 913, 917, 930, 939, 967, 971, 975, 992, 994, 1005, 1026, 1034, 1050, 1057, 1058, 1075, 1082, 1089, 1105, 1111, 1122, 1131, 1143, 1153, 1163, 1170, 1191, 1193, 1198, 1205, 1219, 1224, 1235, 1237, 1254, 1260, 1269, 1276, 1290, 1298, 1307, 1310, 1312, 1324, 1336, 1342, 1348, 1355, 1357, 1368, 1377, 1381, 1384, 1390, 1396, 1400, 1403, 1408, 1410, 1414, 1430, 1436, 1437, 1454, 1481, 1486, 1490, 1492, 1496, 1497, 1500, 1503, 1505, 1507, 1509, 1512, 1523, 1551, 1555, 2887, 2897, 2939, 2966, 3003, 3013, 3019, 3026, 3035, 3042, 3042, 3043, 3047, 3055, 3057, 3058, 3062, 3068, 3080, 3084, 3089, 3099, 3101, 3105, 3107, 3110, 3120, 3133, 3257, 3261, 3544, 3558
Zero-point energy: 317.9 kcal/mol
Entropy at 298.15 K (vibrations below 60 cm^-1 counted as 60): 639.9 J/(mol K)
Rotational constants (GHz): 0.351, 0.194, 0.175

C[C@@H]1C[C@@H]2NCN[C@@]2(C[C@H]2CCCCN2CCCn2cncn2)C1, C18H32N6

Frequencies (harmonic, cm-1): 15, 17, 36, 57, 66, 80, 92, 104, 124, 133, 178, 187, 194, 210, 242, 255, 267, 280, 301, 340, 344, 360, 387, 393, 405, 421, 429, 455, 478, 509, 539, 543, 594, 597, 631, 655, 680, 688, 695, 772, 791, 808, 834, 841, 855, 858, 880, 886, 895, 898, 900, 911, 913, 927, 933, 945, 965, 971, 981, 992, 1004, 1015, 1032, 1046, 1058, 1062, 1074, 1080, 1086, 1097, 1110, 1120, 1131, 1143, 1154, 1167, 1170, 1173, 1182, 1188, 1194, 1212, 1221, 1231, 1242, 1262, 1268, 1282, 1289, 1291, 1299, 1303, 1307, 1318, 1323, 1333, 1337, 1347, 1348, 1359, 1370, 1377, 1382, 1384, 1387, 1393, 1401, 1407, 1410, 1412, 1414, 1426, 1436, 1442, 1452, 1480, 1484, 1490, 1492, 1494, 1498, 1500, 1502, 1503, 1505, 1509, 1511, 1516, 1534, 1553, 2899, 2910, 2918, 2932, 3013, 3022, 3028, 3036, 3042, 3050, 3051, 3054, 3054, 3060, 3064, 3076, 3091, 3093, 3095, 3100, 3102, 3105, 3106, 3110, 3112, 3119, 3124, 3132, 3268, 3273, 3487, 3551
Zero-point energy: 317.8 kcal/mol
Entropy at 298.15 K (vibrations below 60 cm^-1 counted as 60): 642.4 J/(mol K)
Rotational constants (GHz): 0.393, 0.149, 0.143

C[C@@H]1C[C@@H]2NCN[C@]2(C[C@H]2CCCCN2CCCn2cncn2)C1, C18H32N6

Frequencies (harmonic, cm-1): 20, 35, 40, 58, 64, 75, 95, 116, 118, 136, 150, 170, 201, 227, 236, 248, 276, 285, 302, 333, 343, 379, 392, 424, 430, 450, 460, 474, 496, 516, 524, 545, 594, 621, 668, 677, 683, 696, 698, 757, 785, 825, 830, 840, 853, 870, 876, 881, 894, 900, 902, 912, 916, 930, 942, 952, 958, 966, 974, 988, 1009, 1017, 1026, 1028, 1050, 1050, 1057, 1068, 1079, 1085, 1093, 1107, 1116, 1127, 1137, 1162, 1165, 1168, 1177, 1188, 1199, 1213, 1215, 1224, 1251, 1254, 1262, 1283, 1286, 1294, 1298, 1306, 1310, 1315, 1325, 1335, 1345, 1350, 1351, 1361, 1363, 1374, 1380, 1384, 1387, 1390, 1392, 1393, 1398, 1405, 1413, 1415, 1434, 1460, 1470, 1476, 1480, 1486, 1488, 1493, 1495, 1497, 1502, 1504, 1505, 1508, 1508, 1515, 1522, 1556, 2983, 2993, 3001, 3020, 3024, 3026, 3026, 3030, 3033, 3033, 3041, 3049, 3059, 3064, 3066, 3071, 3075, 3076, 3077, 3082, 3089, 3097, 3100, 3101, 3106, 3126, 3135, 3137, 3194, 3267, 3464, 3508
Zero-point energy: 318.0 kcal/mol
Entropy at 298.15 K (vibrations below 60 cm^-1 counted as 60): 641.1 J/(mol K)
Rotational constants (GHz): 0.274, 0.194, 0.151

CS[C@@H](N)C(=O)NCO, C4H10N2O2S

Frequencies (harmonic, cm-1): 53, 74, 100, 119, 143, 184, 214, 259, 304, 365, 425, 450, 485, 512, 561, 594, 726, 765, 795, 875, 883, 983, 999, 1037, 1083, 1096, 1136, 1208, 1244, 1291, 1305, 1350, 1367, 1410, 1446, 1471, 1498, 1508, 1555, 1622, 1726, 2987, 3050, 3064, 3143, 3150, 3161, 3506, 3612, 3616, 3796
Zero-point energy: 97.6 kcal/mol
Entropy at 298.15 K (vibrations below 60 cm^-1 counted as 60): 430.1 J/(mol K)
Rotational constants (GHz): 2.347, 0.843, 0.715